Heats of reaction, calculated (gas phase, 298.15 K, from a machine-learned potential, ±0.03 eV):

reaction: type | reaction enthalpy (eV)
- C=C(C)c1ccc(Oc2ccccc2)[nH]1 + O (water) = CC(CO)c1ccc(Oc2ccccc2)[nH]1: addition of water to the C=C bond | -0.208
- O=C=C(Cc1ccc([N+](=O)[O-])cc1)[N+](=O)[O-] + C (methane) = CCc1ccc([N+](=O)[O-])cc1 + O=C=C[N+](=O)[O-]: exchange of groups with methane | 0.212
- O=Cc1ccc2cc(O)oc2c1 + CO (methanol) = COC(O)c1ccc2cc(O)oc2c1: addition of methanol to the carbonyl group | -0.306
- O=[N+]([O-])CC=CCl + O (water) = O=[N+]([O-])CC(O)CCl: addition of water to the C=C bond | -0.586
- O=C(O)CNC(=O)CC(F)(F)F = CNC(=O)CC(F)(F)F + O=C=O (carbon dioxide): loss of carbon dioxide | -0.267
- CCC(O)=CN(C)C + BrBr (bromine) = CCC(O)(Br)C(Br)N(C)C: addition of bromine to the C=C bond | -1.292
- CC(=O)c1oc(C(C)C)cc1N(C)C + O (water) = CC(C)c1cc(N(C)C)c(C(C)(O)O)o1: hydration of the carbonyl group | -0.045
- C#CC1CCC(CC)CC1C1CC1 + [H][H] (hydrogen) = C#CC1CCC(CC)CC1CCC: opening of the three-membered ring with hydrogen | -1.509
- NC(=O)CNC(=O)OCS + ClCl (chlorine) = NC(=O)C(Cl)NC(=O)OCS + Cl (hydrogen chloride): chlorination of a saturated carbon | -1.103
- O=[N+]([O-])C1CCC(Br)C([N+](=O)[O-])C1 + ClCl (chlorine) = O=[N+]([O-])C1CC([N+](=O)[O-])C(Br)CC1Cl + Cl (hydrogen chloride): chlorination of a saturated carbon | -1.154
- O=CCOC(=O)OCCc1ccccc1 + O (water) = O=CCOC(=O)O + OCCc1ccccc1 ((2-hydroxyethyl)benzene): hydrolysis of the C(=O)-O bond | 0.212
- CC(=O)NC1CCN(F)C1 + ClCl (chlorine) = CC(=O)NC1CCN(F)C1Cl + Cl (hydrogen chloride): chlorination of a saturated carbon | -1.247